Conformers (calculated, gas phase, atoms numbered as in the SMILES, hydrogens last, machine-learned potential, ±0.1 kcal/mol)

CC(C)c1ccc2ccccc2n1

| conformer | shape | ΔE (kcal/mol) |
| --- | --- | --- |
| 1 | C1-C2-C4-C5 118° | 0.00 |
| 2 | C1-C2-C4-C5 -62° | 0.36 |

CCc1ccc2ccc(C(=O)O)cc2n1

| conformer | shape | ΔE (kcal/mol) |
| --- | --- | --- |
| 1 | C1-C2-C3-C4 -86°; C8-C9-C10-O11 0°; C9-C10-O12-H25 180° | 0.00 |
| 2 | C1-C2-C3-C4 134°; C8-C9-C10-O11 1°; C9-C10-O12-H25 -180° | 0.36 |
| 3 | C1-C2-C3-C4 -86°; C8-C9-C10-O11 180°; C9-C10-O12-H25 -180° | 0.47 |
| 4 | C1-C2-C3-C4 -112°; C8-C9-C10-O11 179°; C9-C10-O12-H25 180° | 0.62 |
| 5 | C1-C2-C3-C4 -84°; C8-C9-C10-O11 17°; C9-C10-O12-H25 6° | 5.35 |

CCc1ccc2ccc(C(C)=O)nc2c1

| conformer | shape | ΔE (kcal/mol) |
| --- | --- | --- |
| 1 | C1-C2-C3-C4 -76°; C8-C9-C10-C11 179° | 0.00 |
| 2 | C1-C2-C3-C4 176°; C8-C9-C10-C11 -179° | 0.35 |

CCc1ccc2ccc(C(F)(F)F)cc2n1

| conformer | shape | ΔE (kcal/mol) |
| --- | --- | --- |
| 1 | C1-C2-C3-C4 -83°; C8-C9-C10-F11 180° | 0.00 |
| 2 | C1-C2-C3-C4 92°; C8-C9-C10-F11 -67° | 0.04 |
| 3 | C1-C2-C3-C4 148°; C8-C9-C10-F11 -179° | 0.38 |
| 4 | C1-C2-C3-C4 29°; C8-C9-C10-F11 -129° | 1.65 |